## Heats of reaction (calculated, gas phase, 298.15 K, ±1.7 to 4 kJ/mol)

reaction,reaction enthalpy (kJ/mol)
CC(N)=O + CSCCc1ccccc1 ⇌ NC(=O)CSCCc1ccccc1 + C,-21
CCSCC(N)=O + Cc1ccccc1 ⇌ NC(=O)CSCCc1ccccc1 + C,-16
NC(=O)CSCCc1cccc(Cl)c1 + Cl ⇌ NC(=O)CSCCc1ccccc1 + ClCl,123
NC(=O)CSCCc1ccc(Cl)cc1 + Cl ⇌ NC(=O)CSCCc1ccccc1 + ClCl,121
N + O=C(O)CSCCc1ccccc1 ⇌ NC(=O)CSCCc1ccccc1 + O,-13
NC(=O)CSCCc1ccccc1[N+](=O)[O-] + O ⇌ NC(=O)CSCCc1ccccc1 + O[N+](=O)[O-],116
NC(=O)CS(=O)CCc1ccccc1 + O ⇌ NC(=O)CSCCc1ccccc1 + OO,224
NC(=O)C(Cl)SCCc1ccccc1 + Cl ⇌ NC(=O)CSCCc1ccccc1 + ClCl,108
C=CN1CC1 ⇌ C#CN1CC1 + [H][H],187
C#CN1CC1Cl + Cl ⇌ C#CN1CC1 + ClCl,117
CS(=O)(=O)C=CCBr ⇌ C=C=CS(C)(=O)=O + Br,117
CC(Br)=CS(C)(=O)=O ⇌ C=C=CS(C)(=O)=O + Br,118
CS(=O)(=O)C=C1CC=CCC1 ⇌ C=C=CS(C)(=O)=O + C=CC=C,222
C=C1CC=CCC1S(C)(=O)=O ⇌ C=C=CS(C)(=O)=O + C=CC=C,230
CC=CS(C)(=O)=O ⇌ C=C=CS(C)(=O)=O + [H][H],184
C=C(Cl)CS(C)(=O)=O ⇌ C=C=CS(C)(=O)=O + Cl,118
CC(Cl)=CS(C)(=O)=O ⇌ C=C=CS(C)(=O)=O + Cl,114
CC(O)=CS(C)(=O)=O ⇌ C=C=CS(C)(=O)=O + O,157